Computed conformers (gas phase, atoms numbered as in the SMILES, hydrogens last, ±0.4 kJ/mol):

**O/N=C/CCO[C@@H]1Oc2scc(Cl)c2[C@@H]1O**

conformer: shape, energy above the lowest (kJ/mol)
- 1: H17-O1-N2-C3 -180°; N2-C3-C4-C5 0°; C3-C4-C5-O6 179°; C4-C5-O6-C7 -176°; C5-O6-C7-O8 -70°; hydrogen bond O16-H···O6 2.09 Å, 0.0
- 2: H17-O1-N2-C3 180°; N2-C3-C4-C5 -119°; C3-C4-C5-O6 -65°; C4-C5-O6-C7 178°; C5-O6-C7-O8 -70°, 0.4
- 3: H17-O1-N2-C3 179°; N2-C3-C4-C5 122°; C3-C4-C5-O6 -63°; C4-C5-O6-C7 -177°; C5-O6-C7-O8 -68°, 0.5
- 4: H17-O1-N2-C3 -179°; N2-C3-C4-C5 115°; C3-C4-C5-O6 54°; C4-C5-O6-C7 89°; C5-O6-C7-O8 -71°, 2.7
- 5: H17-O1-N2-C3 -178°; N2-C3-C4-C5 116°; C3-C4-C5-O6 62°; C4-C5-O6-C7 -177°; C5-O6-C7-O8 -68°; hydrogen bond O16-H···O6 2.06 Å, 3.6

**O/N=C\CCO[C@@H]1Oc2scc(Cl)c2[C@@H]1O**

- 1: H17-O1-N2-C3 -180°; N2-C3-C4-C5 -178°; C3-C4-C5-O6 -64°; C4-C5-O6-C7 171°; C5-O6-C7-O8 -70°, 0.0
- 2: H17-O1-N2-C3 178°; N2-C3-C4-C5 80°; C3-C4-C5-O6 65°; C4-C5-O6-C7 -167°; C5-O6-C7-O8 -66°; hydrogen bond O16-H···O6 2.09 Å, 0.6
- 3: H17-O1-N2-C3 -179°; N2-C3-C4-C5 -80°; C3-C4-C5-O6 -64°; C4-C5-O6-C7 179°; C5-O6-C7-O8 -68°; hydrogen bond O16-H···O6 2.09 Å, 1.0
- 4: H17-O1-N2-C3 -178°; N2-C3-C4-C5 -79°; C3-C4-C5-O6 -179°; C4-C5-O6-C7 -174°; C5-O6-C7-O8 -68°; hydrogen bond O16-H···O6 2.08 Å, 1.7
- 5: H17-O1-N2-C3 177°; N2-C3-C4-C5 81°; C3-C4-C5-O6 178°; C4-C5-O6-C7 -176°; C5-O6-C7-O8 -68°; hydrogen bond O16-H···O6 2.10 Å, 2.5

**O/N=C\CCO[C@@H]1Oc2scc(Cl)c2[C@H]1O**

- 1: H17-O1-N2-C3 179°; N2-C3-C4-C5 -170°; C3-C4-C5-O6 -65°; C4-C5-O6-C7 177°; C5-O6-C7-O8 -68°, 0.0
- 2: H17-O1-N2-C3 178°; N2-C3-C4-C5 80°; C3-C4-C5-O6 63°; C4-C5-O6-C7 -172°; C5-O6-C7-O8 -66°, 0.5
- 3: H17-O1-N2-C3 -177°; N2-C3-C4-C5 95°; C3-C4-C5-O6 -54°; C4-C5-O6-C7 -76°; C5-O6-C7-O8 -74°, 1.3
- 4: H17-O1-N2-C3 178°; N2-C3-C4-C5 80°; C3-C4-C5-O6 179°; C4-C5-O6-C7 -176°; C5-O6-C7-O8 -67°, 2.6

**O=C(O)C(C(=O)O)C(F)(F)F**

- 1: O1-C2-O3-H12 1°; O1-C2-C4-C5 41°; C2-C4-C5-O6 146°; C4-C5-O7-H14 7°; C2-C4-C8-F9 -55°; hydrogen bond O7-H···O1 1.84 Å, 0.0
- 2: O1-C2-O3-H12 3°; O1-C2-C4-C5 -117°; C2-C4-C5-O6 39°; C4-C5-O7-H14 -178°; C2-C4-C8-F9 179°, 1.0
- 3: O1-C2-O3-H12 177°; O1-C2-C4-C5 -130°; C2-C4-C5-O6 119°; C4-C5-O7-H14 179°; C2-C4-C8-F9 58°, 13.5
- 4: O1-C2-O3-H12 -177°; O1-C2-C4-C5 6°; C2-C4-C5-O6 93°; C4-C5-O7-H14 176°; C2-C4-C8-F9 -174°, 16.1